Calculated bonds broken and formed (isolated molecules, 298.15 K, bond dissociation enthalpies in kcal/mol, machine-learned potential, ±0.5 kcal/mol):

CCc1ccc(C)nn1 + N (ammonia) → CCN (ethylamine) + Cc1cccnn1
Broken: C-C in CCc1ccc(C)nn1 100.4, N-H in N (ammonia) 107.2
Formed: C-N in CCN (ethylamine) 85.1, C-H in Cc1cccnn1 108.8
ΔH = 207.6 - 193.9 = 13.7 kcal/mol